Enthalpies of isomers, calculated (gas phase, 298.15 K)

C4H5NS (±1.2 kJ/mol)

isomer,ΔH relative to the lowest isomer listed (kJ/mol)
N#C[C@H]1C[C@@H]1S,0.0
C#C[C@H]1C[N@@]1S,230.3

C6H9BrO2 (±1.7 kJ/mol)

isomer,ΔH relative to the lowest isomer listed (kJ/mol)
C=CCC(=O)C[C@H](O)Br,0.0
C=C[C@H](O)CC(=O)CBr,20.4
C=CC[C@H](O)C(=O)CBr,20.5
O=C(CC1CC1)[C@H](O)Br,33.6
CC#CC[C@H](O)[C@@H](O)Br,88.4
C=C(CO)CO/C=C\Br,126.3
C#CC[C@](O)(CBr)OC,132.6
C#CC(CBr)(OC)OC,208.6

C7H10F3NO2 (±2 kJ/mol)

isomer,ΔH relative to the lowest isomer listed (kJ/mol)
O=C(O)[C@H]1C[C@@H](C(F)(F)F)CCN1,0.0
CN(C)[C@H]1C[C@H](C(F)(F)F)C(=O)O1,71.2
CN(C)[C@H]1C[C@H](C(F)(F)F)OC1=O,97.4
N[C@]12CCCC[C@@]1(OC(F)(F)F)O2,116.5
O=C(COC(F)(F)F)[C@H]1CCCN1,121.1
CON1CC[C@H](C(F)(F)F)CC1=O,199.0
O/N=C/[C@H]1C[C@H](C(F)(F)F)C[C@H]1O,201.2
C[C@H]1C[C@@H]([N+](=O)[O-])C[C@@H]1C(F)(F)F,281.8

C9H8BNO4 (±3 kJ/mol)

isomer,ΔH relative to the lowest isomer listed (kJ/mol)
O=[N+]([O-])c1ccc(C=C=CB(O)O)cc1,0.0
O=[N+]([O-])c1ccc(CC#CB(O)O)cc1,9.4